Calculated enthalpies of isomers of C17H21NO3S (gas phase, 298.15 K, ±0.9 kcal/mol)

| isomer | ΔH relative to the lowest isomer listed (kcal/mol) |
| --- | --- |
| C[C@H]1C[C@](C)(Oc2cccc3ccccc23)C[C@@H]1S(N)(=O)=O | 0.0 |
| O=C(Nc1ccc2c(c1)CCS2)[C@H]1CCO[C@@H]2OCCC[C@@H]21 | 1.0 |